Calculated bond dissociation enthalpies (gas phase, 298.15 K, ±0.5 kcal/mol):

**CC(CCN)CCC#N**

| bond | radicals formed | bond dissociation enthalpy (kcal/mol) |
| --- | --- | --- |
| C-C | [CH2]CC(C)CCN + [C]#N | 121.7 |
| C-H | [CH2]C(CCN)CCC#N + [H] | 101.4 |
| N-H | CC(CC[NH])CCC#N + [H] | 99.7 |
| C-H | CC([CH]CC#N)CCN + [H] | 99.3 |
| C-H | CC([CH]CN)CCC#N + [H] | 98.4 |
| C-H | C[C](CCN)CCC#N + [H] | 97.0 |
| C-H | CC(C[CH]C#N)CCN + [H] | 92.7 |
| C-H | CC(C[CH]N)CCC#N + [H] | 91.0 |
| C-C | C[CH]CCN + [CH2]CC#N | 88.7 |
| C-C | [CH3] + N#CCC[CH]CCN | 87.9 |
| C-C | C[CH]CCC#N + [CH2]CN | 87.7 |
| C-N | [CH2]CC(C)CCC#N + [NH2] | 84.9 |
| C-C | [CH2]C(C)CCN + [CH2]C#N | 83.6 |
| C-C | [CH2]C(C)CCC#N + [CH2]N | 81.6 |

**CC(CCN)CCCO**

| bond | radicals formed | bond dissociation enthalpy (kcal/mol) |
| --- | --- | --- |
| O-H | CC(CCN)CCC[O] + [H] | 105.1 |
| C-H | [CH2]C(CCN)CCCO + [H] | 101.4 |
| N-H | CC(CC[NH])CCCO + [H] | 100.0 |
| C-H | CC(C[CH]CO)CCN + [H] | 97.4 |
| C-H | CC([CH]CCO)CCN + [H] | 96.6 |
| C-H | CC([CH]CN)CCCO + [H] | 96.5 |
| C-H | CC(CCN)CC[CH]O + [H] | 95.9 |
| C-O | [CH2]CCC(C)CCN + [OH] | 94.8 |
| C-H | C[C](CCN)CCCO + [H] | 92.9 |
| C-H | CC(C[CH]N)CCCO + [H] | 92.1 |
| C-C | [CH2]C(C)CCN + [CH2]CO | 89.5 |
| C-C | C[CH]CCCO + [CH2]CN | 87.6 |
| C-C | C[CH]CCN + [CH2]CCO | 87.2 |
| C-C | [CH2]CC(C)CCN + [CH2]O | 86.7 |
| C-N | [CH2]CC(C)CCCO + [NH2] | 85.5 |
| C-C | [CH3] + NCC[CH]CCCO | 83.5 |
| C-C | [CH2]C(C)CCCO + [CH2]N | 82.1 |